# Geometry and vibrations (calculated, gas phase, Å, at the energy minimum)

## O=C1C=C(CCO)C(=O)O1, C6H6O4

Harmonic vibrations (cm^-1): 44, 126, 166, 171, 208, 249, 385, 410, 496, 552, 570, 625, 660, 721, 779, 797, 878, 895, 927, 936, 1045, 1071, 1106, 1186, 1216, 1232, 1285, 1356, 1364, 1398, 1459, 1470, 1519, 1684, 1818, 1893, 3003, 3048, 3100, 3108, 3251, 3759
Zero-point energy: 74.3 kcal/mol
Entropy at 298.15 K (vibrations below 60 cm^-1 counted as 60): 387.4 J/(mol K)
Rotational constants (GHz): 3.231, 0.860, 0.705

16
O=C1C=C(CCO)C(=O)O1
O 0.06 3.43 -1.84
C -0.00 2.32 -1.43
C -0.38 1.82 -0.09
C -0.31 0.48 -0.09
C -0.60 -0.49 1.00
C 0.52 -1.51 1.26
O 0.45 -2.64 0.43
C 0.14 0.09 -1.46
O 0.36 -1.00 -1.90
O 0.30 1.22 -2.22
H -0.66 2.48 0.71
H -1.50 -1.06 0.76
H -0.80 0.08 1.91
H 0.42 -1.87 2.28
H 1.50 -1.01 1.18
H 0.51 -2.34 -0.49

## C=C(NC)C(F)(F)c1nc(C(=O)O)nnc1NC, C9H11F2N5O2

Harmonic vibrations (cm^-1): 19, 42, 47, 64, 90, 110, 133, 138, 160, 180, 192, 225, 231, 263, 297, 313, 334, 354, 364, 377, 386, 450, 462, 504, 517, 567, 587, 632, 659, 673, 689, 706, 715, 738, 784, 796, 819, 836, 900, 958, 1049, 1085, 1101, 1148, 1155, 1157, 1161, 1170, 1182, 1204, 1229, 1257, 1310, 1354, 1377, 1412, 1440, 1459, 1472, 1477, 1489, 1495, 1516, 1523, 1538, 1562, 1593, 1629, 1696, 1851, 3008, 3053, 3082, 3123, 3152, 3161, 3190, 3285, 3606, 3654, 3689
Zero-point energy: 135.0 kcal/mol
Entropy at 298.15 K (vibrations below 60 cm^-1 counted as 60): 564.9 J/(mol K)
Rotational constants (GHz): 0.526, 0.338, 0.249

29
C=C(NC)C(F)(F)c1nc(C(=O)O)nnc1NC
C 1.88 1.09 2.03
C 1.23 -0.00 1.60
N 0.21 -0.66 2.25
C -0.06 -0.34 3.64
C 1.53 -0.61 0.25
F 1.90 -1.90 0.41
F 2.57 0.02 -0.35
C 0.32 -0.56 -0.67
N -0.48 -1.59 -0.60
C -1.59 -1.53 -1.37
C -2.56 -2.67 -1.31
O -2.43 -3.62 -0.60
O -3.61 -2.52 -2.14
N -1.91 -0.53 -2.17
N -1.12 0.53 -2.24
C -0.01 0.56 -1.50
N 0.74 1.67 -1.56
C 0.38 2.78 -2.43
H 2.63 1.55 1.42
H 1.68 1.51 3.00
H 0.08 -1.62 1.99
H 0.84 -0.43 4.26
H -0.83 -1.00 4.01
H -0.42 0.69 3.71
H -3.49 -1.68 -2.59
H 1.64 1.67 -1.11
H 1.10 3.57 -2.28
H -0.61 3.14 -2.19
H 0.38 2.48 -3.47

## CC(=O)O[C@H]1CCCC[C@@H]1Cl, C8H13ClO2

Harmonic vibrations (cm^-1): 49, 56, 81, 98, 143, 201, 215, 295, 326, 349, 392, 426, 447, 489, 550, 609, 661, 766, 822, 860, 879, 920, 931, 971, 990, 1024, 1066, 1073, 1079, 1097, 1126, 1152, 1162, 1240, 1249, 1279, 1285, 1304, 1325, 1354, 1372, 1379, 1389, 1391, 1403, 1420, 1481, 1488, 1492, 1494, 1499, 1510, 1799, 3028, 3032, 3038, 3044, 3066, 3076, 3088, 3089, 3092, 3105, 3108, 3142, 3182
Zero-point energy: 128.0 kcal/mol
Entropy at 298.15 K (vibrations below 60 cm^-1 counted as 60): 444.3 J/(mol K)
Rotational constants (GHz): 1.278, 0.715, 0.505

24
CC(=O)O[C@H]1CCCC[C@@H]1Cl
C -1.10 -2.95 2.25
C -0.80 -2.26 0.95
O -1.03 -2.70 -0.15
O -0.23 -1.06 1.17
C 0.14 -0.32 -0.00
C -1.04 0.51 -0.49
C -0.65 1.40 -1.65
C 0.52 2.31 -1.26
C 1.70 1.48 -0.77
C 1.30 0.58 0.38
Cl 2.70 -0.42 0.89
H -1.55 -3.91 2.05
H -0.18 -3.07 2.81
H -1.77 -2.33 2.84
H 0.45 -1.02 -0.78
H -1.85 -0.17 -0.77
H -1.40 1.12 0.35
H -1.50 2.00 -1.97
H -0.35 0.78 -2.50
H 0.83 2.93 -2.10
H 0.20 2.99 -0.46
H 2.07 0.85 -1.59
H 2.53 2.11 -0.46
H 1.03 1.17 1.26